Tautomers, computed (gas phase, 298.15 K, machine-learned potential, ±0.4 kcal/mol)

tautomer A: tautomer B; ΔH (A to B) (kcal/mol); ΔG (A to B) (kcal/mol); B at equilibrium (%)
CSCNCNC(C)=O: C=C(O)NCNCSC; 26.2; 27.7; <1
CSCNCNC(C)=O: CSCNCN=C(C)O; 12.2; 13.2; <1
CSCNCOC(C)=O: C=C(O)OCNCSC; 26.9; 27.2; <1
N#CCNCC(N)=O: N#CCNCC(=N)O; 11.6; 11.9; <1
N#CCNCC(N)=O: N#CCNC=C(N)O; 20.7; 20.7; <1
N#CCNCC=O: N#CCNC=CO; 5.2; 5.3; <1